## Computed vibrations (isolated molecules, harmonic)

### CN(/C(=N/[C@@H]1CCCOC1)c1ccnc(S)c1B(O)O)C(C)(C)C, C16H26BN3O3S

Harmonic vibrations (cm^-1): 19, 41, 42, 53, 67, 78, 90, 94, 103, 117, 150, 164, 180, 197, 207, 217, 228, 233, 243, 262, 277, 282, 309, 314, 336, 340, 362, 376, 398, 411, 424, 430, 433, 458, 473, 498, 500, 520, 539, 545, 563, 586, 607, 611, 665, 710, 736, 753, 784, 808, 832, 846, 858, 870, 878, 903, 914, 937, 944, 948, 962, 977, 990, 1004, 1027, 1034, 1044, 1051, 1053, 1060, 1079, 1095, 1104, 1144, 1146, 1150, 1164, 1188, 1214, 1227, 1233, 1241, 1244, 1265, 1266, 1292, 1299, 1333, 1341, 1345, 1364, 1367, 1390, 1394, 1397, 1398, 1403, 1410, 1416, 1422, 1425, 1470, 1475, 1478, 1482, 1484, 1491, 1492, 1503, 1504, 1507, 1509, 1518, 1529, 1540, 1585, 1610, 1670, 2716, 2965, 2967, 3001, 3022, 3025, 3034, 3040, 3048, 3049, 3065, 3100, 3101, 3102, 3110, 3113, 3116, 3123, 3129, 3144, 3166, 3174, 3176, 3203, 3838, 3873
Zero-point energy: 263.0 kcal/mol
Entropy at 298.15 K (vibrations below 60 cm^-1 counted as 60): 693.0 J/(mol K)
Rotational constants (GHz): 0.306, 0.175, 0.139

### CN(/C(=N\[C@@H]1CCCOC1)c1ccnc(S)c1B(O)O)C(C)(C)C, C16H26BN3O3S

Harmonic vibrations (cm^-1): 28, 39, 44, 52, 60, 79, 93, 102, 115, 133, 143, 170, 195, 204, 219, 227, 240, 245, 264, 275, 279, 300, 309, 329, 331, 335, 343, 367, 383, 389, 393, 412, 429, 438, 446, 455, 474, 487, 503, 531, 554, 569, 576, 613, 637, 671, 740, 750, 794, 804, 823, 829, 866, 870, 894, 918, 926, 938, 943, 956, 959, 961, 988, 989, 998, 1003, 1048, 1048, 1053, 1059, 1077, 1104, 1142, 1144, 1150, 1158, 1180, 1196, 1200, 1215, 1234, 1248, 1248, 1254, 1273, 1283, 1298, 1319, 1323, 1340, 1342, 1370, 1378, 1387, 1393, 1399, 1401, 1408, 1410, 1418, 1434, 1464, 1482, 1485, 1489, 1490, 1492, 1496, 1497, 1506, 1511, 1513, 1519, 1527, 1535, 1596, 1611, 1653, 2716, 2966, 2977, 3002, 3034, 3035, 3041, 3043, 3046, 3048, 3083, 3083, 3107, 3110, 3114, 3117, 3121, 3124, 3128, 3132, 3141, 3146, 3174, 3218, 3862, 3871
Zero-point energy: 262.6 kcal/mol
Entropy at 298.15 K (vibrations below 60 cm^-1 counted as 60): 692.0 J/(mol K)
Rotational constants (GHz): 0.287, 0.184, 0.131